# Conformers, computed (isolated molecules, atoms numbered as in the SMILES, hydrogens last, machine-learned potential, ±0.1 kcal/mol)

## COc1ccc(C[C@H](CC=O)c2ccco2)cc1

conformer: shape | energy above the lowest (kcal/mol)
- 1: C1-O2-C3-C4 -180°; C5-C6-C7-C8 -89°; C6-C7-C8-C9 -174°; C7-C8-C9-C10 72°; C8-C9-C10-O11 7° | 0.00
- 2: C1-O2-C3-C4 1°; C5-C6-C7-C8 -92°; C6-C7-C8-C9 -174°; C7-C8-C9-C10 72°; C8-C9-C10-O11 6° | 0.01
- 3: C1-O2-C3-C4 0°; C5-C6-C7-C8 -92°; C6-C7-C8-C9 -176°; C7-C8-C9-C10 164°; C8-C9-C10-O11 -12° | 0.75
- 4: C1-O2-C3-C4 180°; C5-C6-C7-C8 82°; C6-C7-C8-C9 -178°; C7-C8-C9-C10 177°; C8-C9-C10-O11 -112° | 1.04
- 5: C1-O2-C3-C4 180°; C5-C6-C7-C8 -98°; C6-C7-C8-C9 60°; C7-C8-C9-C10 69°; C8-C9-C10-O11 5° | 1.05

## COc1ccc(C[C@H](CCl)CC=O)cc1

- 1: C1-O2-C3-C4 1°; C5-C6-C7-C8 -75°; C6-C7-C8-C9 -56°; C7-C8-C9-Cl10 -63°; C7-C8-C11-C12 -166° | 0.00
- 2: C1-O2-C3-C4 -180°; C5-C6-C7-C8 -106°; C6-C7-C8-C9 180°; C7-C8-C9-Cl10 173°; C7-C8-C11-C12 62° | 0.90
- 3: C1-O2-C3-C4 -179°; C5-C6-C7-C8 -70°; C6-C7-C8-C9 -68°; C7-C8-C9-Cl10 173°; C7-C8-C11-C12 -72° | 0.90
- 4: C1-O2-C3-C4 -1°; C5-C6-C7-C8 -92°; C6-C7-C8-C9 58°; C7-C8-C9-Cl10 63°; C7-C8-C11-C12 -64° | 1.30
- 5: C1-O2-C3-C4 -2°; C5-C6-C7-C8 -109°; C6-C7-C8-C9 178°; C7-C8-C9-Cl10 67°; C7-C8-C11-C12 61° | 1.57

## COc1ccc(C[C@H](CN)CC=O)cc1

- 1: C1-O2-C3-C4 1°; C5-C6-C7-C8 -78°; C6-C7-C8-C9 -60°; C7-C8-C9-N10 -66°; C8-C9-N10-H26 -81° | 0.00
- 2: C1-O2-C3-C4 0°; C5-C6-C7-C8 -92°; C6-C7-C8-C9 64°; C7-C8-C9-N10 -175°; C8-C9-N10-H26 -66° | 0.35
- 3: C1-O2-C3-C4 179°; C5-C6-C7-C8 78°; C6-C7-C8-C9 -171°; C7-C8-C9-N10 -176°; C8-C9-N10-H26 -66° | 0.76
- 4: C1-O2-C3-C4 0°; C5-C6-C7-C8 109°; C6-C7-C8-C9 -60°; C7-C8-C9-N10 177°; C8-C9-N10-H26 -155° | 0.86
- 5: C1-O2-C3-C4 -180°; C5-C6-C7-C8 109°; C6-C7-C8-C9 -60°; C7-C8-C9-N10 177°; C8-C9-N10-H26 86° | 0.93

## CP(C)[C@H](CC=O)CCCO

- 1: C1-P2-C4-C5 -71°; P2-C4-C5-C6 140°; C4-C5-C6-O7 -8°; P2-C4-C8-C9 -174°; C4-C8-C9-C10 68° | 0.00
- 2: C1-P2-C4-C5 -74°; P2-C4-C5-C6 151°; C4-C5-C6-O7 130°; P2-C4-C8-C9 179°; C4-C8-C9-C10 174° | 0.87
- 3: C1-P2-C4-C5 -62°; P2-C4-C5-C6 160°; C4-C5-C6-O7 -6°; P2-C4-C8-C9 -71°; C4-C8-C9-C10 179° | 0.96
- 4: C1-P2-C4-C5 -57°; P2-C4-C5-C6 145°; C4-C5-C6-O7 -4°; P2-C4-C8-C9 -172°; C4-C8-C9-C10 71° | 1.01
- 5: C1-P2-C4-C5 -57°; P2-C4-C5-C6 143°; C4-C5-C6-O7 -11°; P2-C4-C8-C9 -172°; C4-C8-C9-C10 175° | 1.37

## CP(C)[C@H](CC=O)C[S@@](C)=O

- 1: C1-P2-C4-C5 -172°; P2-C4-C5-C6 146°; C4-C5-C6-O7 -12°; P2-C4-C8-S9 177°; C4-C8-S9-C10 75° | 0.00
- 2: C1-P2-C4-C5 -170°; P2-C4-C5-C6 77°; C4-C5-C6-O7 11°; P2-C4-C8-S9 -162°; C4-C8-S9-C10 180° | 0.66
- 3: C1-P2-C4-C5 -168°; P2-C4-C5-C6 180°; C4-C5-C6-O7 111°; P2-C4-C8-S9 -119°; C4-C8-S9-C10 -165° | 1.26
- 4: C1-P2-C4-C5 37°; P2-C4-C5-C6 165°; C4-C5-C6-O7 110°; P2-C4-C8-S9 -73°; C4-C8-S9-C10 -166° | 1.40
- 5: C1-P2-C4-C5 83°; P2-C4-C5-C6 164°; C4-C5-C6-O7 -8°; P2-C4-C8-S9 106°; C4-C8-S9-C10 178° | 1.40

## CP(C)[C@H](C[SiH3])CC=O

- 1: C1-P2-C4-C5 -62°; P2-C4-C5-Si6 -50°; P2-C4-C7-C8 -166°; C4-C7-C8-O9 6° | 0.00
- 2: C1-P2-C4-C5 -74°; P2-C4-C5-Si6 164°; P2-C4-C7-C8 -96°; C4-C7-C8-O9 -8° | 0.40
- 3: C1-P2-C4-C5 49°; P2-C4-C5-Si6 173°; P2-C4-C7-C8 -145°; C4-C7-C8-O9 7° | 0.83
- 4: C1-P2-C4-C5 167°; P2-C4-C5-Si6 156°; P2-C4-C7-C8 -88°; C4-C7-C8-O9 -10° | 1.11
- 5: C1-P2-C4-C5 -171°; P2-C4-C5-Si6 131°; P2-C4-C7-C8 -178°; C4-C7-C8-O9 -111° | 1.45